Conformers (computed, gas phase, atoms numbered as in the SMILES, hydrogens last, machine-learned potential, ±0.4 kJ/mol):

CS[C@@H](Cl)CCF:

| conformer | shape | relative energy (kJ/mol) |
| --- | --- | --- |
| 1 | C1-S2-C3-Cl4 65°; S2-C3-C5-C6 174°; C3-C5-C6-F7 -60° | 0.0 |
| 2 | C1-S2-C3-Cl4 67°; S2-C3-C5-C6 68°; C3-C5-C6-F7 61° | 2.4 |
| 3 | C1-S2-C3-Cl4 -64°; S2-C3-C5-C6 61°; C3-C5-C6-F7 61° | 4.6 |
| 4 | C1-S2-C3-Cl4 65°; S2-C3-C5-C6 -59°; C3-C5-C6-F7 -179° | 6.4 |
| 5 | C1-S2-C3-Cl4 65°; S2-C3-C5-C6 63°; C3-C5-C6-F7 170° | 7.4 |

CS[C@@H](Cl)CCOC(F)(F)F:

| conformer | shape | relative energy (kJ/mol) |
| --- | --- | --- |
| 1 | C1-S2-C3-Cl4 65°; S2-C3-C5-C6 176°; C3-C5-C6-O7 -59°; C5-C6-O7-C8 -178°; C6-O7-C8-F9 -59° | 0.0 |
| 2 | C1-S2-C3-Cl4 67°; S2-C3-C5-C6 64°; C3-C5-C6-O7 59°; C5-C6-O7-C8 -179°; C6-O7-C8-F9 -61° | 2.1 |
| 3 | C1-S2-C3-Cl4 65°; S2-C3-C5-C6 173°; C3-C5-C6-O7 -58°; C5-C6-O7-C8 -101°; C6-O7-C8-F9 177° | 3.4 |
| 4 | C1-S2-C3-Cl4 -66°; S2-C3-C5-C6 171°; C3-C5-C6-O7 -60°; C5-C6-O7-C8 -179°; C6-O7-C8-F9 61° | 3.5 |
| 5 | C1-S2-C3-Cl4 -66°; S2-C3-C5-C6 58°; C3-C5-C6-O7 60°; C5-C6-O7-C8 -179°; C6-O7-C8-F9 179° | 4.1 |

CS[C@@H](Cl)CC[N+](=O)[O-]:

| conformer | shape | relative energy (kJ/mol) |
| --- | --- | --- |
| 1 | C1-S2-C3-Cl4 65°; S2-C3-C5-C6 174°; C3-C5-C6-N7 -67°; C5-C6-N7-O8 96° | 0.0 |
| 2 | C1-S2-C3-Cl4 71°; S2-C3-C5-C6 69°; C3-C5-C6-N7 66°; C5-C6-N7-O8 80° | 1.6 |
| 3 | C1-S2-C3-Cl4 65°; S2-C3-C5-C6 -60°; C3-C5-C6-N7 -179°; C5-C6-N7-O8 87° | 3.1 |
| 4 | C1-S2-C3-Cl4 64°; S2-C3-C5-C6 178°; C3-C5-C6-N7 -173°; C5-C6-N7-O8 89° | 3.8 |
| 5 | C1-S2-C3-Cl4 -65°; S2-C3-C5-C6 169°; C3-C5-C6-N7 -66°; C5-C6-N7-O8 97° | 3.9 |

CS[C@@H](Cl)CCc1ccc(C)cc1:

| conformer | shape | relative energy (kJ/mol) |
| --- | --- | --- |
| 1 | C1-S2-C3-Cl4 65°; S2-C3-C5-C6 175°; C3-C5-C6-C7 -57°; C5-C6-C7-C8 107° | 0.0 |
| 2 | C1-S2-C3-Cl4 65°; S2-C3-C5-C6 175°; C3-C5-C6-C7 -57°; C5-C6-C7-C8 107° | 0.1 |
| 3 | C1-S2-C3-Cl4 67°; S2-C3-C5-C6 65°; C3-C5-C6-C7 56°; C5-C6-C7-C8 71° | 1.1 |
| 4 | C1-S2-C3-Cl4 -67°; S2-C3-C5-C6 170°; C3-C5-C6-C7 -58°; C5-C6-C7-C8 105° | 3.4 |
| 5 | C1-S2-C3-Cl4 63°; S2-C3-C5-C6 174°; C3-C5-C6-C7 -175°; C5-C6-C7-C8 91° | 5.2 |

CS[C@@H](Cl)CCc1ccc(Cl)cc1:

| conformer | shape | relative energy (kJ/mol) |
| --- | --- | --- |
| 1 | C1-S2-C3-Cl4 65°; S2-C3-C5-C6 176°; C3-C5-C6-C7 -57°; C5-C6-C7-C8 -71° | 0.0 |
| 2 | C1-S2-C3-Cl4 66°; S2-C3-C5-C6 64°; C3-C5-C6-C7 56°; C5-C6-C7-C8 71° | 1.2 |
| 3 | C1-S2-C3-Cl4 -69°; S2-C3-C5-C6 58°; C3-C5-C6-C7 60°; C5-C6-C7-C8 73° | 3.5 |
| 4 | C1-S2-C3-Cl4 -67°; S2-C3-C5-C6 171°; C3-C5-C6-C7 -57°; C5-C6-C7-C8 105° | 3.6 |
| 5 | C1-S2-C3-Cl4 68°; S2-C3-C5-C6 -56°; C3-C5-C6-C7 -177°; C5-C6-C7-C8 91° | 4.9 |

CS[C@@H](Cl)CCc1ccccc1:

| conformer | shape | relative energy (kJ/mol) |
| --- | --- | --- |
| 1 | C1-S2-C3-Cl4 65°; S2-C3-C5-C6 176°; C3-C5-C6-C7 -57°; C5-C6-C7-C8 107° | 0.0 |
| 2 | C1-S2-C3-Cl4 67°; S2-C3-C5-C6 65°; C3-C5-C6-C7 56°; C5-C6-C7-C8 71° | 1.1 |
| 3 | C1-S2-C3-Cl4 -69°; S2-C3-C5-C6 58°; C3-C5-C6-C7 60°; C5-C6-C7-C8 73° | 3.3 |
| 4 | C1-S2-C3-Cl4 -67°; S2-C3-C5-C6 170°; C3-C5-C6-C7 -58°; C5-C6-C7-C8 106° | 3.4 |
| 5 | C1-S2-C3-Cl4 66°; S2-C3-C5-C6 -59°; C3-C5-C6-C7 -180°; C5-C6-C7-C8 86° | 5.0 |